## Length of the C#N bond by substituent (calculated, gas phase)

| substituent | molecule | length of the C#N bond (Å) |
| --- | --- | --- |
| ethyl | [C-]#[N+]CCC | 1.170 |
| 4-(trifluoromethyl)phenyl | [C-]#[N+]Cc1ccc(C(F)(F)F)cc1 | 1.170 |
| methoxymethyl | [C-]#[N+]CCOC | 1.170 |
| methoxycarbonyl | [C-]#[N+]CC(=O)OC | 1.170 |
| 4-cyanophenyl | [C-]#[N+]Cc1ccc(C#N)cc1 | 1.171 |